## Bonds broken and formed, calculated (isolated molecules, 298.15 K, bond dissociation enthalpies in kcal/mol, ±0.5 kcal/mol)

CC(=O)C(=O)CF + hydrogen chloride, Cl -> chloromethane, CCl + O=CC(=O)CF
Broken: C-C in CC(=O)C(=O)CF 84.2, Cl-H in hydrogen chloride, Cl 103.0
Formed: C-Cl in chloromethane, CCl 83.6, C-H in O=CC(=O)CF 87.2
ΔH = 187.2 - 170.8 = 16.4 kcal/mol

CC(=O)CC(=O)C(=O)Br + chloromethane, CCl -> bromomethane, CBr + CC(=O)CC(=O)C(=O)Cl
Broken: Br-C in CC(=O)CC(=O)C(=O)Br 64.0, C-Cl in chloromethane, CCl 83.6
Formed: Br-C in bromomethane, CBr 70.2, C-Cl in CC(=O)CC(=O)C(=O)Cl 78.9
ΔH = 147.6 - 149.1 = -1.5 kcal/mol

CC(=O)CC(=O)C(=O)C1CC1 + hydrogen peroxide, OO -> CC(=O)CC(=O)C(=O)O + hydroxycyclopropane, OC1CC1
Broken: C-C in CC(=O)CC(=O)C(=O)C1CC1 95.4, O-O in hydrogen peroxide, OO 50.1
Formed: C-O in CC(=O)CC(=O)C(=O)O 106.5, C-O in hydroxycyclopropane, OC1CC1 102.7
ΔH = 145.5 - 209.2 = -63.7 kcal/mol

CC(=O)CC(=O)C(=O)c1ccc(C)cc1 + water, O -> Cc1ccc(C(=O)O)cc1 + CC(=O)CC=O
Broken: C-C in CC(=O)CC(=O)C(=O)c1ccc(C)cc1 74.2, O-H in water, O 118.6
Formed: C-O in Cc1ccc(C(=O)O)cc1 109.4, C-H in CC(=O)CC=O 89.0
ΔH = 192.8 - 198.4 = -5.6 kcal/mol

CC(=O)CC(=O)C=O + methane, C -> acetylacetone, CC(=O)CC(C)=O + formaldehyde, C=O
Broken: C-C in CC(=O)CC(=O)C=O 73.2, C-H in methane, C 104.7
Formed: C-C in acetylacetone, CC(=O)CC(C)=O 85.5, C-H in formaldehyde, C=O 88.1
ΔH = 177.9 - 173.6 = 4.3 kcal/mol